Geometry, calculated (isolated molecules, Å, at the energy minimum)

C[Si](C)(C)[C@@H]1C[N@@]1Cc1ccccc1, C12H19NSi:

Rotational constants (GHz): 0.982, 0.390, 0.345

33
C12H19NSi
C -2.951 1.097 -0.699
Si -2.025 -0.117 0.372
C 2.556 -0.767 -2.325
C 1.616 1.548 0.524
H 2.654 -0.761 1.532
H 2.072 2.469 0.156
C -3.159 -0.841 1.670
H 3.433 -2.744 0.282
H -3.584 -0.059 2.302
C 3.066 -1.880 -0.254
C 2.119 0.345 -1.619
H -2.040 -2.035 -1.205
C -0.624 0.787 1.211
H 0.004 2.642 2.233
H -0.720 -2.181 -0.044
H -1.401 2.890 1.087
H -3.475 1.843 -0.099
C -1.275 -1.475 -0.664
C 2.627 -0.761 0.450
H -2.623 -1.538 2.317
H 3.370 -2.752 -2.191
H -3.693 0.585 -1.313
H 1.856 1.453 1.592
C 3.030 -1.885 -1.642
H -3.985 -1.385 1.211
H -0.033 0.242 1.947
C 2.151 0.359 -0.224
C -0.567 2.271 1.390
N 0.175 1.648 0.310
H -0.576 -1.058 -1.391
H 2.526 -0.766 -3.406
H -2.260 1.618 -1.363
H 1.736 1.210 -2.146

CC[C@@]12C[C@@](C)(SC)CNCC[C@@H]1NCC[C@@H]2F, C14H27FN2S:

Rotational constants (GHz): 0.476, 0.337, 0.280

45
C14H27FN2S
H 0.793 2.546 -2.828
H 1.543 -3.221 1.095
H -1.622 -0.716 0.750
C 1.791 0.645 -2.502
H -0.941 0.955 -2.933
S -1.306 0.819 2.908
C 0.514 -2.304 -0.530
C -0.073 0.455 1.577
C 1.688 -2.352 0.439
H 2.608 -2.507 -0.123
C 0.823 1.661 1.365
H -1.827 -1.030 -2.694
H 1.519 0.273 -3.495
H -0.417 -2.390 0.031
C -0.729 -0.106 -1.090
H 2.110 -0.198 -0.664
H 0.250 2.506 0.985
F -1.390 2.200 -1.440
C -3.331 -0.102 -1.489
H 2.700 -1.181 1.744
C -1.046 0.152 0.413
H 1.617 1.416 0.664
C -1.997 -0.826 -1.633
H 0.048 -1.601 2.203
C -0.314 1.396 4.296
N 1.780 -0.474 -1.582
H 1.133 -0.516 3.050
H -3.322 0.863 -1.991
C -0.564 1.182 -1.931
H -2.071 -1.801 -1.146
C 0.457 -1.065 -1.448
N 1.853 -1.117 1.200
H -3.595 0.068 -0.447
H 1.156 2.192 -1.146
H 2.806 1.034 -2.576
H 0.139 2.364 4.096
H 0.450 0.680 4.590
H 1.304 1.957 2.297
H 0.579 -3.205 -1.141
H 0.213 -1.420 -2.455
H -4.122 -0.707 -1.933
C 0.828 1.749 -2.083
C 0.735 -0.759 2.065
H -1.014 1.504 5.121
H -1.756 0.979 0.408

CC[C@@]12C[C@@](C)(SC)CNCC[C@@H]1NCC[C@H]2F, C14H27FN2S:

Rotational constants (GHz): 0.549, 0.320, 0.249

45
C14H27FN2S
H 3.190 1.501 1.736
H -2.436 -0.377 2.015
H -0.800 2.182 1.572
C -2.133 0.641 2.252
N 1.093 -0.874 -2.389
F 0.204 -0.790 3.055
H 1.979 3.036 0.219
H 1.260 -1.227 -3.318
H 2.593 2.989 2.471
C 0.934 0.020 2.182
S -2.703 -0.647 -0.883
H -3.610 -2.518 -2.139
C 1.427 1.233 2.932
C 2.278 2.065 1.988
H 1.747 1.136 -2.622
H 0.084 -3.073 -1.345
H 0.717 -1.555 0.169
H -0.782 -1.579 1.050
H -0.859 -0.831 -3.133
C 2.036 0.201 -2.116
C 0.112 0.355 0.923
H -0.453 0.556 -2.152
C -0.951 -2.737 -1.285
C 2.227 0.495 -0.634
H -1.441 -2.997 -2.223
H 2.483 -0.435 -0.127
C -0.317 -0.524 -2.237
H -1.451 -3.266 -0.474
H 1.795 -0.584 1.882
C -0.969 -1.228 -1.039
H 2.997 -0.105 -2.532
C -1.137 1.201 1.241
H 0.424 1.656 -0.754
H -4.534 -1.019 -2.287
H -1.651 1.372 0.294
H -1.726 0.640 3.261
C -0.227 -1.017 0.298
C 1.045 1.236 0.038
H 2.011 0.905 3.793
C -3.532 -1.442 -2.272
H -3.032 1.257 2.249
H 0.582 1.819 3.292
H 3.105 1.143 -0.551
H -3.052 -1.218 -3.222
N 1.474 2.402 0.824

COCc1cn(Cn2cnc(CC[C@@H]3COCO3)n2)c(C)n1, C14H21N5O3:

Rotational constants (GHz): 0.387, 0.215, 0.151

43
C14H21N5O3
H 4.927 -0.608 0.363
H 2.581 4.081 3.676
H 3.248 4.122 2.026
H -0.935 -0.008 -1.368
H -3.594 1.494 0.962
H -3.502 -2.024 -0.485
H 2.056 -2.812 1.072
O 1.304 3.441 2.253
C 2.629 3.553 2.728
C -1.676 0.781 -1.464
N 0.292 -2.459 0.044
C -3.294 1.517 -0.081
O -3.873 0.440 -0.759
H -4.192 -1.268 -2.824
C -3.067 0.281 -1.923
C 4.069 -1.233 0.588
C 0.819 0.314 1.192
H 4.294 -1.823 1.477
N 2.922 0.970 0.724
C -1.502 -2.404 -1.035
H 0.205 2.931 0.652
H -2.496 -1.274 -3.271
C -2.938 -2.238 -1.389
C 1.191 -2.158 1.131
H 1.889 3.372 0.274
H -3.297 -3.183 -1.798
C 2.897 -0.338 0.794
H 1.557 -2.919 -1.610
C -3.182 -1.145 -2.432
H 3.918 -1.919 -0.246
C 0.561 -2.722 -1.248
C 1.625 1.391 0.966
N -0.543 -2.711 -1.961
C 1.240 2.833 0.973
H 3.090 2.575 2.875
H 0.642 -2.354 2.049
H -0.240 0.229 1.363
N 1.638 -0.792 1.092
O -1.903 1.335 -0.170
H -3.583 2.465 -0.556
N -1.039 -2.237 0.192
H -1.296 1.546 -2.144
H -3.440 0.956 -2.701

COC(=O)ON[C@@H]1CC[C@@H]2C[C@@]21C(N)=O, C9H14N2O4:

Rotational constants (GHz): 1.088, 0.378, 0.310

29
C9H14N2O4
H 0.820 -0.246 3.043
H -0.747 -1.489 2.082
H 0.828 1.442 -1.213
N -0.914 0.675 0.817
C 2.057 -1.264 1.491
H 1.341 -2.959 0.410
H -3.320 2.131 -3.120
H -4.374 0.719 -3.405
C -0.284 -1.705 1.120
O 3.468 1.136 0.530
C -3.393 1.048 -3.085
H 2.372 2.203 -1.398
C 1.429 -0.005 0.915
H -0.581 1.567 0.457
H 3.110 -1.419 1.308
O -3.265 0.587 -1.732
C -2.112 0.891 -1.164
H 0.064 -0.501 -0.650
H 1.064 -3.096 2.142
H -0.989 -2.301 0.545
O -2.141 0.440 0.097
C 1.072 -2.397 1.306
C 1.683 -0.149 2.401
C 2.316 0.942 0.177
C 0.042 -0.371 0.438
N 1.776 1.568 -0.900
H -2.617 0.610 -3.706
H 2.495 0.456 2.774
O -1.198 1.487 -1.682

C[P@@](CCN)[C@@H]1C[C@@H]2CCCC[C@]2(C[C@@H]2CCNC2)CO1, C17H33N2OP:

Rotational constants (GHz): 0.382, 0.188, 0.141

54
C17H33N2OP
H -1.618 -1.981 -1.779
C 1.054 -0.431 -0.367
O 1.609 -0.175 0.912
H -1.029 0.643 -5.531
H 1.732 -1.131 -0.860
C 0.837 0.804 1.602
C -2.490 -2.145 1.467
H 3.272 2.057 0.007
C -0.866 -1.191 -1.757
H -2.658 1.237 -5.247
C -2.008 -0.370 -3.869
H -3.479 -2.586 1.598
C -0.562 0.267 1.861
H 0.908 -0.639 4.378
H -0.356 1.861 -1.965
C 3.427 1.510 2.586
H -2.302 0.408 -1.886
C -1.758 0.874 -4.754
N -1.198 1.925 -3.891
H 4.814 2.893 1.725
P 1.683 1.332 3.163
H -1.962 2.460 -3.496
H -3.156 -0.880 -0.132
C -0.253 -2.431 0.329
C -1.254 -0.125 0.551
H 0.322 -3.078 -0.340
H -1.464 -1.233 -4.255
N 3.005 2.852 0.577
H -3.061 -0.643 -3.826
H -0.491 -0.591 2.531
C 3.729 2.806 1.849
H 0.323 -2.353 1.254
H -0.033 -1.568 -2.365
H 0.780 1.706 0.981
C -0.546 1.195 -2.805
C -1.469 0.014 -2.476
H 3.401 3.655 2.450
H 1.043 0.503 -0.939
H -1.455 -4.015 1.151
H -2.128 -3.310 -0.298
H 0.418 0.824 -3.168
C 1.866 -0.306 3.984
H -1.158 1.028 2.370
C -2.616 -0.772 0.813
H 2.549 -0.197 4.826
H 3.695 0.650 1.967
H 4.041 1.466 3.489
H 3.257 3.682 0.058
H -3.214 -0.107 1.442
C -0.353 -1.034 -0.310
H -1.413 0.807 -0.001
H -2.063 -2.043 2.468
C -1.609 -3.068 0.632
H 2.257 -1.057 3.297